# Reaction enthalpies from bond strengths, calculated (gas phase, 298.15 K, bond dissociation enthalpies in kJ/mol, from a machine-learned potential, ±2 kJ/mol)

CCCC(C)(C)[N+](=O)[O-] + OO (hydrogen peroxide) → CC(O)CC(C)(C)[N+](=O)[O-] + O (water)
Broken: C-H in CCCC(C)(C)[N+](=O)[O-] 411.7, O-O in OO (hydrogen peroxide) 209.5
Formed: C-O in CC(O)CC(C)(C)[N+](=O)[O-] 398.2, H-O in O (water) 496.4
ΔH = 621.2 - 894.6 = -273.4 kJ/mol